Electron affinities of radicals, calculated (gas phase, 298.15 K, machine-learned potential, ±0.5 kcal/mol)

radical,anion,electron affinity (kcal/mol)
[CH2]C(=O)Oc1cccc(N)n1,[CH2-]C(=O)Oc1cccc(N)n1,51.0
CC(=O)Oc1cccc([NH])n1,CC(=O)Oc1cccc([NH-])n1,55.7
[CH2]C(=O)NCC(C)(C)C(C)C,[CH2-]C(=O)NCC(C)(C)C(C)C,37.4
CC(=O)[N]CC(C)(C)C(C)C,CC(=O)[N-]CC(C)(C)C(C)C,62.7
N#C[C]1CCC(S)C1,N#C[C-]1CCC(S)C1,32.2
N#CC1CCC([S])C1,N#CC1CCC([S-])C1,60.4
C[Si](C)(C)C1=NN=C[N]1,C[Si](C)(C)c1nnc[n-]1,79.7
O=C([N]CCc1ccccc1)NCCl,O=C([N-]CCc1ccccc1)NCCl,70.6
[NH]CC(N)C(=O)O,[NH-]CC(N)C(=O)O,37.3
NC[C](N)C(=O)O,NC[C-](N)C(=O)O,26.1
[C]#CC=CC(=O)O,[C-]#CC=CC(=O)O,94.3
C#CC=CC([O])=O,C#CC=CC(=O)[O-],85.4
N#C[C](CCO)C(=O)NCCc1ccccc1,N#C[C-](CCO)C(=O)NCCc1ccccc1,68.0
N#CC(CCO)C(=O)[N]CCc1ccccc1,N#CC(CCO)C(=O)[N-]CCc1ccccc1,88.2
[CH2]S(=O)(=O)c1ncccc1C,[CH2-]S(=O)(=O)c1ncccc1C,53.8